## Computed conformers (gas phase, atoms numbered as in the SMILES, hydrogens last, ±0.1 kcal/mol)

### CN(C)c1cccc2cc(C=O)[nH]c12

conformer: shape | ΔE (kcal/mol)
1: C1-N2-C4-C5 -16°; C9-C10-C11-O12 179° | 0.00
2: C1-N2-C4-C5 63°; C9-C10-C11-O12 -180° | 1.73
3: C1-N2-C4-C5 115°; C9-C10-C11-O12 -180° | 3.95
4: C1-N2-C4-C5 -110°; C9-C10-C11-O12 0° | 3.96

### CN(C)c1cccc2cc(CN)[nH]c12

1: C1-N2-C4-C5 112°; C9-C10-C11-N12 140°; C10-C11-N12-H27 -69° | 0.00
2: C1-N2-C4-C5 -18°; C9-C10-C11-N12 -102°; C10-C11-N12-H27 57° | 1.95
3: C1-N2-C4-C5 -18°; C9-C10-C11-N12 3°; C10-C11-N12-H27 58° | 1.96
4: C1-N2-C4-C5 70°; C9-C10-C11-N12 105°; C10-C11-N12-H27 62° | 3.20
5: C1-N2-C4-C5 -88°; C9-C10-C11-N12 -141°; C10-C11-N12-H27 -173° | 4.03

### CN(C)c1cccc2cc(F)[nH]c12

1: C1-N2-C4-C5 18° | 0.00
2: C1-N2-C4-C5 -150° | 4.26